Enthalpies of homolysis (calculated, gas phase, 298.15 K, from a machine-learned potential, ±1.8 kJ/mol):

COCC(Cl)CN

{"bond": "C-C", "radicals_formed": "COC[CH]Cl + [CH2]N", "enthalpy_of_homolysis_kj_per_mol": 348}
{"bond": "C-O", "radicals_formed": "methyl radical ([CH3]) + NCC(Cl)C[O]", "enthalpy_of_homolysis_kj_per_mol": 348}
{"bond": "C-O", "radicals_formed": "methoxy radical (C[O]) + [CH2]C(Cl)CN", "enthalpy_of_homolysis_kj_per_mol": 356}
{"bond": "C-C", "radicals_formed": "[CH2]OC + NC[CH]Cl", "enthalpy_of_homolysis_kj_per_mol": 358}
{"bond": "C-N", "radicals_formed": "[CH2]C(Cl)COC + amino radical ([NH2])", "enthalpy_of_homolysis_kj_per_mol": 363}
{"bond": "C-Cl", "radicals_formed": "COC[CH]CN + chlorine atom ([Cl])", "enthalpy_of_homolysis_kj_per_mol": 364}
{"bond": "C-H", "radicals_formed": "COCC(Cl)[CH]N + hydrogen atom ([H])", "enthalpy_of_homolysis_kj_per_mol": 380}
{"bond": "C-H", "radicals_formed": "CO[CH]C(Cl)CN + hydrogen atom ([H])", "enthalpy_of_homolysis_kj_per_mol": 392}
{"bond": "C-H", "radicals_formed": "[CH2]OCC(Cl)CN + hydrogen atom ([H])", "enthalpy_of_homolysis_kj_per_mol": 405}
{"bond": "C-H", "radicals_formed": "COC[C](Cl)CN + hydrogen atom ([H])", "enthalpy_of_homolysis_kj_per_mol": 407}
{"bond": "N-H", "radicals_formed": "COCC(Cl)C[NH] + hydrogen atom ([H])", "enthalpy_of_homolysis_kj_per_mol": 425}

CP(C)CC(Cl)CN

{"bond": "C-P", "radicals_formed": "C[P]C + [CH2]C(Cl)CN", "enthalpy_of_homolysis_kj_per_mol": 302}
{"bond": "C-P", "radicals_formed": "methyl radical ([CH3]) + C[P]CC(Cl)CN", "enthalpy_of_homolysis_kj_per_mol": 310}
{"bond": "C-C", "radicals_formed": "CP(C)C[CH]Cl + [CH2]N", "enthalpy_of_homolysis_kj_per_mol": 337}
{"bond": "C-C", "radicals_formed": "[CH2]P(C)C + NC[CH]Cl", "enthalpy_of_homolysis_kj_per_mol": 349}
{"bond": "C-Cl", "radicals_formed": "CP(C)C[CH]CN + chlorine atom ([Cl])", "enthalpy_of_homolysis_kj_per_mol": 352}
{"bond": "C-N", "radicals_formed": "[CH2]C(Cl)CP(C)C + amino radical ([NH2])", "enthalpy_of_homolysis_kj_per_mol": 361}
{"bond": "C-H", "radicals_formed": "CP(C)CC(Cl)[CH]N + hydrogen atom ([H])", "enthalpy_of_homolysis_kj_per_mol": 378}
{"bond": "C-H", "radicals_formed": "CP(C)[CH]C(Cl)CN + hydrogen atom ([H])", "enthalpy_of_homolysis_kj_per_mol": 394}
{"bond": "C-H", "radicals_formed": "CP(C)C[C](Cl)CN + hydrogen atom ([H])", "enthalpy_of_homolysis_kj_per_mol": 396}
{"bond": "C-H", "radicals_formed": "[CH2]P(C)CC(Cl)CN + hydrogen atom ([H])", "enthalpy_of_homolysis_kj_per_mol": 408}
{"bond": "N-H", "radicals_formed": "CP(C)CC(Cl)C[NH] + hydrogen atom ([H])", "enthalpy_of_homolysis_kj_per_mol": 424}

CS(=O)C(Cl)CO

{"bond": "C-S", "radicals_formed": "C[S]=O + OC[CH]Cl", "enthalpy_of_homolysis_kj_per_mol": 222}
{"bond": "C-S", "radicals_formed": "methyl radical ([CH3]) + O=[S]C(Cl)CO", "enthalpy_of_homolysis_kj_per_mol": 238}
{"bond": "C-Cl", "radicals_formed": "CS(=O)[CH]CO + chlorine atom ([Cl])", "enthalpy_of_homolysis_kj_per_mol": 344}
{"bond": "C-C", "radicals_formed": "CS(=O)[CH]Cl + [CH2]O", "enthalpy_of_homolysis_kj_per_mol": 369}
{"bond": "C-H", "radicals_formed": "CS(=O)C(Cl)[CH]O + hydrogen atom ([H])", "enthalpy_of_homolysis_kj_per_mol": 389}
{"bond": "C-O", "radicals_formed": "[CH2]C(Cl)S(C)=O + hydroxyl radical ([OH])", "enthalpy_of_homolysis_kj_per_mol": 401}
{"bond": "C-H", "radicals_formed": "CS(=O)[C](Cl)CO + hydrogen atom ([H])", "enthalpy_of_homolysis_kj_per_mol": 405}
{"bond": "C-H", "radicals_formed": "[CH2]S(=O)C(Cl)CO + hydrogen atom ([H])", "enthalpy_of_homolysis_kj_per_mol": 427}
{"bond": "O-H", "radicals_formed": "CS(=O)C(Cl)C[O] + hydrogen atom ([H])", "enthalpy_of_homolysis_kj_per_mol": 457}

CSC(C)Cl

{"bond": "C-S", "radicals_formed": "C[S] + C[CH]Cl", "enthalpy_of_homolysis_kj_per_mol": 295}
{"bond": "C-S", "radicals_formed": "methyl radical ([CH3]) + CC([S])Cl", "enthalpy_of_homolysis_kj_per_mol": 319}
{"bond": "C-Cl", "radicals_formed": "C[CH]SC + chlorine atom ([Cl])", "enthalpy_of_homolysis_kj_per_mol": 327}
{"bond": "C-C", "radicals_formed": "CS[CH]Cl + methyl radical ([CH3])", "enthalpy_of_homolysis_kj_per_mol": 351}
{"bond": "C-H", "radicals_formed": "CS[C](C)Cl + hydrogen atom ([H])", "enthalpy_of_homolysis_kj_per_mol": 384}
{"bond": "C-H", "radicals_formed": "[CH2]SC(C)Cl + hydrogen atom ([H])", "enthalpy_of_homolysis_kj_per_mol": 398}
{"bond": "C-H", "radicals_formed": "[CH2]C(Cl)SC + hydrogen atom ([H])", "enthalpy_of_homolysis_kj_per_mol": 427}

CSCC(C)Cl

{"bond": "C-S", "radicals_formed": "C[S] + [CH2]C(C)Cl", "enthalpy_of_homolysis_kj_per_mol": 304}
{"bond": "C-S", "radicals_formed": "methyl radical ([CH3]) + CC(Cl)C[S]", "enthalpy_of_homolysis_kj_per_mol": 307}
{"bond": "C-C", "radicals_formed": "[CH2]SC + C[CH]Cl", "enthalpy_of_homolysis_kj_per_mol": 336}
{"bond": "C-Cl", "radicals_formed": "C[CH]CSC + chlorine atom ([Cl])", "enthalpy_of_homolysis_kj_per_mol": 351}
{"bond": "C-C", "radicals_formed": "CSC[CH]Cl + methyl radical ([CH3])", "enthalpy_of_homolysis_kj_per_mol": 368}
{"bond": "C-H", "radicals_formed": "CS[CH]C(C)Cl + hydrogen atom ([H])", "enthalpy_of_homolysis_kj_per_mol": 385}
{"bond": "C-H", "radicals_formed": "[CH2]SCC(C)Cl + hydrogen atom ([H])", "enthalpy_of_homolysis_kj_per_mol": 391}
{"bond": "C-H", "radicals_formed": "CSC[C](C)Cl + hydrogen atom ([H])", "enthalpy_of_homolysis_kj_per_mol": 398}
{"bond": "C-H", "radicals_formed": "[CH2]C(Cl)CSC + hydrogen atom ([H])", "enthalpy_of_homolysis_kj_per_mol": 426}

ClCCCCl

{"bond": "C-Cl", "radicals_formed": "chlorine atom ([Cl]) + [CH2]CCCl", "enthalpy_of_homolysis_kj_per_mol": 358}
{"bond": "C-C", "radicals_formed": "[CH2]Cl + [CH2]CCl", "enthalpy_of_homolysis_kj_per_mol": 371}
{"bond": "C-H", "radicals_formed": "Cl[CH]CCCl + hydrogen atom ([H])", "enthalpy_of_homolysis_kj_per_mol": 411}
{"bond": "C-H", "radicals_formed": "ClC[CH]CCl + hydrogen atom ([H])", "enthalpy_of_homolysis_kj_per_mol": 415}

ClCCc1cccs1

{"bond": "C-C", "radicals_formed": "[CH2]Cl + [CH2]c1cccs1", "enthalpy_of_homolysis_kj_per_mol": 309}
{"bond": "C-Cl", "radicals_formed": "chlorine atom ([Cl]) + [CH2]Cc1cccs1", "enthalpy_of_homolysis_kj_per_mol": 356}
{"bond": "C-H", "radicals_formed": "ClC[CH]c1cccs1 + hydrogen atom ([H])", "enthalpy_of_homolysis_kj_per_mol": 356}
{"bond": "C-H", "radicals_formed": "Cl[CH]Cc1cccs1 + hydrogen atom ([H])", "enthalpy_of_homolysis_kj_per_mol": 410}
{"bond": "C-C", "radicals_formed": "[CH2]CCl + [c]1cccs1", "enthalpy_of_homolysis_kj_per_mol": 450}
{"bond": "C-H", "radicals_formed": "ClCCc1[c]ccs1 + hydrogen atom ([H])", "enthalpy_of_homolysis_kj_per_mol": 483}
{"bond": "C-H", "radicals_formed": "ClCCc1c[c]cs1 + hydrogen atom ([H])", "enthalpy_of_homolysis_kj_per_mol": 483}
{"bond": "C-H", "radicals_formed": "ClCCc1cc[c]s1 + hydrogen atom ([H])", "enthalpy_of_homolysis_kj_per_mol": 493}

FC(F)(F)CC(S)Cl

{"bond": "C-S", "radicals_formed": "FC(F)(F)C[CH]Cl + sulfanyl radical ([SH])", "enthalpy_of_homolysis_kj_per_mol": 287}
{"bond": "C-Cl", "radicals_formed": "FC(F)(F)C[CH]S + chlorine atom ([Cl])", "enthalpy_of_homolysis_kj_per_mol": 310}
{"bond": "C-C", "radicals_formed": "[CH2]C(F)(F)F + S[CH]Cl", "enthalpy_of_homolysis_kj_per_mol": 347}
{"bond": "S-H", "radicals_formed": "FC(F)(F)CC([S])Cl + hydrogen atom ([H])", "enthalpy_of_homolysis_kj_per_mol": 369}
{"bond": "C-H", "radicals_formed": "FC(F)(F)C[C](S)Cl + hydrogen atom ([H])", "enthalpy_of_homolysis_kj_per_mol": 380}
{"bond": "C-C", "radicals_formed": "F[C](F)F + [CH2]C(S)Cl", "enthalpy_of_homolysis_kj_per_mol": 407}
{"bond": "C-H", "radicals_formed": "FC(F)(F)[CH]C(S)Cl + hydrogen atom ([H])", "enthalpy_of_homolysis_kj_per_mol": 425}
{"bond": "C-F", "radicals_formed": "fluorine atom ([F]) + F[C](F)CC(S)Cl", "enthalpy_of_homolysis_kj_per_mol": 526}